Electron affinities of radicals (calculated, isolated molecules, 298.15 K, ±2 kJ/mol):

radical	anion	electron affinity (kJ/mol)
[CH2]C(=O)OCSCOC	[CH2-]C(=O)OCSCOC	203